**Tautomers, calculated (gas phase, 298.15 K, ±2 kJ/mol)**

tautomer A                  tautomer B                  ΔH (A to B) (kJ/mol)  ΔG (A to B) (kJ/mol)  B at equilibrium (%)
CC(=O)Oc1cnc(-c2ccccc2)cn1  C=C(O)Oc1cnc(-c2ccccc2)cn1  90                    95                    <1
CC(=O)Oc1cnc(Br)cn1         C=C(O)Oc1cnc(Br)cn1         92                    96                    <1
CC(=O)Oc1cnc(C#N)cn1        C=C(O)Oc1cnc(C#N)cn1        90                    94                    <1
CC(=O)Oc1cnc(C(=O)O)cn1     C=C(O)Oc1cnc(C(=O)O)cn1     89                    94                    <1
CC(=O)Oc1cnc(C(C)C)cn1      CC(=O)OC1=CNC(=C(C)C)C=N1   101                   96                    <1
CC(=O)Oc1cnc(C(C)C)cn1      C=C(O)OC1=CNC(=C(C)C)C=N1   201                   200                   <1
CC(=O)Oc1cnc(C(C)C)cn1      C=C(O)Oc1cnc(C(C)C)cn1      90                    95                    <1
CC(=O)Oc1cnc(C(F)(F)F)cn1   C=C(O)Oc1cnc(C(F)(F)F)cn1   89                    94                    <1